Calculated enthalpies of homolysis (isolated molecules, 298.15 K, ±0.5 kcal/mol):

C=Cn1cc(CN)nn1

bond: radicals formed; enthalpy of homolysis (kcal/mol)
C-N: vinyl radical ([CH]=C) + NCC1=C[N]N=N1; 104.8
C-C: C=Cn1c[c]nn1 + [CH2]N; 104.1
C-N: [CH2]c1cn(C=C)nn1 + amino radical ([NH2]); 75.7
C-H: [CH]=Cn1cc(CN)nn1 + hydrogen atom ([H]); 113.2
C-H: C=[C]n1cc(CN)nn1 + hydrogen atom ([H]); 112.1
C-H: C=Cn1[c]c(CN)nn1 + hydrogen atom ([H]); 121.1
C-H: C=Cn1cc([CH]N)nn1 + hydrogen atom ([H]); 83.3
N-H: C=Cn1cc(C[NH])nn1 + hydrogen atom ([H]); 100.9

COC(=O)c1cnccc1CN

C-O: methyl radical ([CH3]) + NCc1ccncc1C([O])=O; 88.2
C-O: methoxy radical (C[O]) + NCc1ccncc1[C]=O; 100.0
C-C: CO[C]=O + NCc1[c]cncc1; 106.8
C-C: COC(=O)c1[c]ccnc1 + [CH2]N; 95.9
C-N: [CH2]c1ccncc1C(=O)OC + amino radical ([NH2]); 75.1
C-H: [CH2]OC(=O)c1cnccc1CN + hydrogen atom ([H]); 99.5
C-H: COC(=O)c1[c]nccc1CN + hydrogen atom ([H]); 107.7
C-H: COC(=O)c1cn[c]cc1CN + hydrogen atom ([H]); 107.5
C-H: COC(=O)c1cnc[c]c1CN + hydrogen atom ([H]); 113.3
C-H: COC(=O)c1cnccc1[CH]N + hydrogen atom ([H]); 77.4
N-H: COC(=O)c1cnccc1C[NH] + hydrogen atom ([H]); 99.8

CCC=NCC(C)C

C-C: methyl radical ([CH3]) + [CH2]C=NCC(C)C; 78.5
C-C: ethyl radical ([CH2]C) + [CH]=NCC(C)C; 89.5
C-N: CCC=[N] + [CH2]C(C)C; 75.7
C-C: [CH2]N=CCC + isopropyl radical (C[CH]C); 77.3
C-C: C[CH]CN=CCC + methyl radical ([CH3]); 89.2
C-H: [CH2]CC=NCC(C)C + hydrogen atom ([H]); 101.8
C-H: C[CH]C=NCC(C)C + hydrogen atom ([H]); 87.2
C-H: CC[C]=NCC(C)C + hydrogen atom ([H]); 96.7
C-H: CCC=N[CH]C(C)C + hydrogen atom ([H]); 87.3
C-H: CCC=NC[C](C)C + hydrogen atom ([H]); 97.8
C-H: [CH2]C(C)CN=CCC + hydrogen atom ([H]); 101.8

CC(=O)CC(=O)C=CCS(C)(=O)=O

C-C: methyl radical ([CH3]) + CS(=O)(=O)CC=CC(=O)C[C]=O; 85.6
C-C: acetyl radical (C[C]=O) + [CH2]C(=O)C=CCS(C)(=O)=O; 77.1
C-C: [CH2]C(C)=O + CS(=O)(=O)CC=C[C]=O; 78.8
C-C: CC(=O)C[C]=O + [CH]=CCS(C)(=O)=O; 97.6
C-C: [CH]=CC(=O)CC(C)=O + [CH2]S(C)(=O)=O; 104.7
C-S: [CH2]C=CC(=O)CC(C)=O + C[S](=O)=O; 54.9
C-S: CC(=O)CC(=O)C=CC[S](=O)=O + methyl radical ([CH3]); 73.8
C-H: [CH2]C(=O)CC(=O)C=CCS(C)(=O)=O + hydrogen atom ([H]); 96.1
C-H: CC(=O)[CH]C(=O)C=CCS(C)(=O)=O + hydrogen atom ([H]); 92.7
C-H: CC(=O)CC(=O)[C]=CCS(C)(=O)=O + hydrogen atom ([H]); 108.5
C-H: CC(=O)CC(=O)C=[C]CS(C)(=O)=O + hydrogen atom ([H]); 108.8
C-H: CC(=O)CC(=O)C=C[CH]S(C)(=O)=O + hydrogen atom ([H]); 87.0
C-H: [CH2]S(=O)(=O)CC=CC(=O)CC(C)=O + hydrogen atom ([H]); 104.3

OCc1nc(Cl)c[nH]1

C-O: hydroxyl radical ([OH]) + [CH2]c1nc(Cl)c[nH]1; 81.7
C-C: [CH2]O + Clc1c[nH][c]n1; 107.1
C-Cl: OCc1n[c]c[nH]1 + chlorine atom ([Cl]); 100.3
O-H: [O]Cc1nc(Cl)c[nH]1 + hydrogen atom ([H]); 105.1
C-H: O[CH]c1nc(Cl)c[nH]1 + hydrogen atom ([H]); 84.4
C-H: OCc1nc(Cl)[c][nH]1 + hydrogen atom ([H]); 122.1
N-H: OCC1=NC(Cl)=C[N]1 + hydrogen atom ([H]); 90.9

CC(=O)c1cnc(S(C)(=O)=O)nc1

C-C: methyl radical ([CH3]) + CS(=O)(=O)c1ncc([C]=O)cn1; 87.0
C-C: acetyl radical (C[C]=O) + CS(=O)(=O)c1nc[c]cn1; 98.2
C-S: CC(=O)c1cn[c]nc1 + C[S](=O)=O; 73.4
C-S: CC(=O)c1cnc([S](=O)=O)nc1 + methyl radical ([CH3]); 74.5
C-H: [CH2]C(=O)c1cnc(S(C)(=O)=O)nc1 + hydrogen atom ([H]); 96.5
C-H: CC(=O)c1[c]nc(S(C)(=O)=O)nc1 + hydrogen atom ([H]); 106.8
C-H: [CH2]S(=O)(=O)c1ncc(C(C)=O)cn1 + hydrogen atom ([H]); 105.1

NC(=O)c1cocc1F

C-N: amino radical ([NH2]) + O=[C]c1cocc1F; 100.8
C-C: N[C]=O + Fc1[c]coc1; 110.0
C-F: NC(=O)c1[c]coc1 + fluorine atom ([F]); 127.3
N-H: [NH]C(=O)c1cocc1F + hydrogen atom ([H]); 113.7
C-H: NC(=O)c1[c]occ1F + hydrogen atom ([H]); 121.6
C-H: NC(=O)c1co[c]c1F + hydrogen atom ([H]); 122.2